Conformers, computed (gas phase, atoms numbered as in the SMILES, hydrogens last, from a machine-learned potential, ±0.004 eV)

**CC(=O)N[C@]12CCCN[C@H]1NCC[C@H]2Cc1ccn[nH]1**

conformer: shape | relative energy (eV)
1: C1-C2-N4-C5 -168°; C2-N4-C5-C6 -140°; C13-C14-C15-C16 -75°; C14-C15-C16-C17 110°; N4 on C5 axial; C14 on C5 equatorial; N11 on C10 axial; N4 on C5 equatorial; C6 on C5 axial; N9 on C10 equatorial; C15 on C14 equatorial; hydrogen bond N20-H···O3 2.02 Å | 0.000
2: C1-C2-N4-C5 -173°; C2-N4-C5-C6 -179°; C13-C14-C15-C16 -175°; C14-C15-C16-C17 -128°; N4 on C5 axial; C14 on C5 equatorial; N11 on C10 axial; N4 on C5 equatorial; C6 on C5 axial; N9 on C10 equatorial; C15 on C14 equatorial | 0.055
3: C1-C2-N4-C5 164°; C2-N4-C5-C6 -38°; C13-C14-C15-C16 -64°; C14-C15-C16-C17 104°; N4 on C5 axial; C14 on C5 equatorial; N11 on C10 axial; N4 on C5 equatorial; C6 on C5 axial; N9 on C10 equatorial; C15 on C14 equatorial | 0.135
4: C1-C2-N4-C5 -176°; C2-N4-C5-C6 177°; C13-C14-C15-C16 -171°; C14-C15-C16-C17 65°; N4 on C5 axial; C14 on C5 equatorial; N11 on C10 axial; N4 on C5 equatorial; C6 on C5 axial; N9 on C10 equatorial; C15 on C14 equatorial | 0.169
5: C1-C2-N4-C5 -167°; C2-N4-C5-C6 173°; C13-C14-C15-C16 68°; C14-C15-C16-C17 -66°; N4 on C5 axial; C14 on C5 equatorial; N11 on C10 axial; N4 on C5 equatorial; C6 on C5 axial; N9 on C10 equatorial; C15 on C14 equatorial | 0.225

**CC(=O)N[C@]12CCCN[C@H]1NCC[C@@H]2Cc1ccn[nH]1**

1: C1-C2-N4-C5 166°; C2-N4-C5-C6 -55°; C13-C14-C15-C16 -57°; C14-C15-C16-C17 103°; hydrogen bond N4-H···N9 2.13 Å | 0.000
2: C1-C2-N4-C5 -167°; C2-N4-C5-C6 175°; C13-C14-C15-C16 63°; C14-C15-C16-C17 74° | 0.048
3: C1-C2-N4-C5 -178°; C2-N4-C5-C6 -46°; C13-C14-C15-C16 66°; C14-C15-C16-C17 53° | 0.060
4: C1-C2-N4-C5 167°; C2-N4-C5-C6 -56°; C13-C14-C15-C16 -75°; C14-C15-C16-C17 55° | 0.074
5: C1-C2-N4-C5 -179°; C2-N4-C5-C6 -64°; C13-C14-C15-C16 60°; C14-C15-C16-C17 65°; N4 on C5 axial; C14 on C5 equatorial; N11 on C10 axial; N4 on C5 equatorial; C6 on C5 axial; N9 on C10 equatorial; C15 on C14 axial | 0.109

**CC(=O)N[C@]12CCCN[C@@H]1NCC[C@@H]2Cc1ccn[nH]1**

1: C1-C2-N4-C5 174°; C2-N4-C5-C6 -41°; C13-C14-C15-C16 163°; C14-C15-C16-C17 -71°; N4 on C5 axial; C14 on C5 equatorial; N11 on C10 equatorial; N4 on C5 axial; C6 on C5 equatorial; N9 on C10 equatorial; C15 on C14 equatorial; hydrogen bond N20-H···O3 2.00 Å | 0.000
2: C1-C2-N4-C5 174°; C2-N4-C5-C6 -40°; C13-C14-C15-C16 60°; C14-C15-C16-C17 66°; N4 on C5 axial; C14 on C5 equatorial; N11 on C10 equatorial; N4 on C5 axial; C6 on C5 equatorial; N9 on C10 equatorial; C15 on C14 equatorial | 0.148
3: C1-C2-N4-C5 172°; C2-N4-C5-C6 -39°; C13-C14-C15-C16 66°; C14-C15-C16-C17 -99°; N4 on C5 axial; C14 on C5 equatorial; N11 on C10 equatorial; N4 on C5 axial; C6 on C5 equatorial; N9 on C10 equatorial; C15 on C14 equatorial | 0.165

**CCOc1cnc(C)s1**

1: C1-C2-O3-C4 179°; C2-O3-C4-C5 0° | 0.000
2: C1-C2-O3-C4 -79°; C2-O3-C4-C5 -2° | 0.050
3: C1-C2-O3-C4 -180°; C2-O3-C4-C5 179° | 0.052
4: C1-C2-O3-C4 -66°; C2-O3-C4-C5 135° | 0.058
5: C1-C2-O3-C4 -95°; C2-O3-C4-C5 -145° | 0.103

18
CCOc1cnc(C)s1 conformer 1, 0.000 eV
C -2.836 -0.325 2.189
C -2.036 0.025 0.962
O -0.678 -0.335 1.220
C 0.160 -0.097 0.195
C -0.051 0.432 -1.042
N 1.077 0.520 -1.834
C 2.126 0.071 -1.222
C 3.493 0.031 -1.818
S 1.828 -0.505 0.396
H -2.462 0.217 3.055
H -2.774 -1.391 2.392
H -3.881 -0.060 2.038
H -2.083 1.095 0.742
H -2.387 -0.523 0.085
H -0.996 0.772 -1.430
H 3.868 -0.989 -1.878
H 3.435 0.446 -2.820
H 4.199 0.617 -1.231

18
CCOc1cnc(C)s1 conformer 2, 0.050 eV
C -1.039 -2.772 -0.357
C -0.496 -1.951 -1.506
O 0.679 -1.222 -1.135
C 0.461 -0.095 -0.432
C -0.682 0.525 -0.027
N -0.488 1.702 0.670
C 0.771 1.977 0.801
C 1.300 3.182 1.503
S 1.843 0.811 0.075
H -1.330 -2.142 0.480
H -1.914 -3.330 -0.688
H -0.287 -3.479 -0.013
H -0.169 -2.592 -2.320
H -1.240 -1.254 -1.896
H -1.686 0.175 -0.199
H 0.455 3.772 1.846
H 1.912 3.790 0.838
H 1.910 2.903 2.362

18
CCOc1cnc(C)s1 conformer 3, 0.052 eV
C -3.437 -0.349 0.880
C -2.147 0.012 0.190
O -1.080 -0.545 0.956
C 0.167 -0.324 0.498
C 1.313 -0.753 1.093
N 2.474 -0.413 0.440
C 2.239 0.266 -0.639
C 3.292 0.779 -1.563
S 0.548 0.551 -0.954
H -3.458 0.062 1.887
H -4.279 0.053 0.321
H -3.544 -1.430 0.942
H -2.112 -0.397 -0.823
H -2.018 1.096 0.131
H 1.347 -1.320 2.009
H 4.259 0.483 -1.165
H 3.258 1.865 -1.640
H 3.180 0.365 -2.564

18
CCOc1cnc(C)s1 conformer 4, 0.058 eV
C 0.096 2.758 0.009
C -1.051 2.123 -0.741
O -1.660 1.059 0.004
C -0.880 -0.021 0.205
C -0.723 -0.698 1.372
N 0.050 -1.836 1.298
C 0.493 -2.030 0.095
C 1.400 -3.149 -0.294
S -0.019 -0.841 -1.069
H -0.243 3.142 0.969
H 0.893 2.037 0.185
H 0.505 3.584 -0.572
H -1.858 2.832 -0.909
H -0.726 1.739 -1.711
H -1.167 -0.401 2.308
H 2.413 -2.787 -0.466
H 1.058 -3.643 -1.202
H 1.419 -3.869 0.519